## Geometry, calculated (isolated molecules, Å, at the energy minimum)

### CC(C)(C)[C@@]12C[C@@H](CN)C[C@@H]1[C@H](S)CCN2, C13H26N2S

42
CC(C)(C)[C@@]12C[C@@H](CN)C[C@@H]1[C@H](S)CCN2 C13H26N2S
C -1.9925 1.3374 1.2856
C -0.6245 1.6819 0.6881
C -0.8427 2.7839 -0.3518
C 0.2430 2.2915 1.7956
C 0.1042 0.4213 0.1035
C 0.6021 -0.4959 1.2332
C 0.8735 -1.8498 0.5841
C 0.8826 -3.0113 1.5711
N 1.9048 -2.9700 2.6109
C -0.2305 -1.9776 -0.4728
C -0.7993 -0.5589 -0.7223
C -0.9042 -0.1987 -2.2044
S -1.8424 -1.4256 -3.1741
C 0.4733 -0.0473 -2.8271
C 1.2158 1.0518 -2.0780
N 1.3119 0.8427 -0.6357
H -1.9522 0.4825 1.9607
H -2.3549 2.1907 1.8606
H -2.7346 1.1283 0.5151
H -1.4304 2.4459 -1.2044
H 0.1062 3.1790 -0.7087
H -1.3899 3.6049 0.1144
H 1.2593 2.4520 1.4380
H 0.2770 1.6586 2.6820
H -0.1730 3.2545 2.0952
H -0.1829 -0.6154 1.9849
H 1.4734 -0.0688 1.7295
H 1.8518 -1.8296 0.0910
H 0.9983 -3.9496 1.0252
H -0.0932 -3.0567 2.0621
H 1.8214 -2.1199 3.1526
H 2.8276 -2.9582 2.1959
H 0.1342 -2.4382 -1.3892
H -1.0230 -2.6317 -0.1044
H -1.8051 -0.5208 -0.3057
H -1.4309 0.7482 -2.3146
H -2.9639 -1.3760 -2.4442
H 1.0225 -0.9902 -2.7630
H 0.3863 0.2113 -3.8841
H 2.2336 1.1480 -2.4561
H 0.7184 2.0009 -2.2758
H 2.0489 0.1747 -0.4629

Rotational constants (GHz): 0.508, 0.425, 0.302

### CC(C)(C)[C@@]12C[C@@H](CN)C[C@H]1[C@H](S)CCN2, C13H26N2S

42
CC(C)(C)[C@@]12C[C@@H](CN)C[C@H]1[C@H](S)CCN2 C13H26N2S
C 2.6824 -0.1638 -0.7494
C 1.1805 -0.4379 -0.8998
C 0.9946 -1.9203 -1.2615
C 0.7441 0.3127 -2.1708
C 0.4558 0.0495 0.4339
C 0.1380 1.5614 0.3551
C -1.3658 1.6923 -0.0457
C -1.6587 2.6013 -1.2251
N -1.2371 3.9707 -0.9243
C -1.8905 0.2490 -0.1973
C -0.9684 -0.4794 0.7627
C -1.0547 -1.9606 1.0818
S -2.7426 -2.5004 1.4974
C -0.0850 -2.2308 2.2372
C 1.3095 -1.6202 2.0253
N 1.3316 -0.2246 1.5865
H 2.8644 0.8705 -0.4577
H 3.1733 -0.3421 -1.7077
H 3.1442 -0.7978 0.0028
H -0.0256 -2.1251 -1.5875
H 1.2461 -2.6085 -0.4608
H 1.6507 -2.1501 -2.1029
H 1.3108 -0.0949 -3.0090
H -0.3088 0.1810 -2.4031
H 0.9597 1.3777 -2.1309
H 0.2899 2.0010 1.3421
H 0.8084 2.0932 -0.3167
H -1.8864 2.1352 0.8060
H -1.2065 2.1984 -2.1366
H -2.7385 2.6167 -1.3840
H -0.2293 4.0148 -0.8436
H -1.4891 4.5919 -1.6812
H -2.9384 0.1659 0.0855
H -1.7978 -0.1233 -1.2178
H -1.1717 -0.0016 1.7358
H -0.8156 -2.5822 0.2239
H -2.8982 -1.6894 2.5528
H -0.5227 -1.7904 3.1388
H -0.0003 -3.3033 2.4185
H 1.8750 -2.2157 1.3102
H 1.8620 -1.6752 2.9638
H 1.0106 0.3544 2.3536

Rotational constants (GHz): 0.589, 0.397, 0.302

### C1CC[C@@H]2CCCS[C@H]2CC1, C10H18S

29
C1CC[C@@H]2CCCS[C@H]2CC1 C10H18S
C 2.5959 0.3591 1.3238
C 2.2673 -0.7600 0.3354
C 1.3404 -0.3624 -0.8151
C -0.1513 -0.5423 -0.5103
C -0.9503 -0.4962 -1.8151
C -2.4284 -0.8318 -1.6604
C -3.1376 0.1246 -0.7180
S -2.4201 0.1008 0.9368
C -0.6958 0.4748 0.4957
C 0.0718 0.5924 1.8135
C 1.4276 1.2852 1.6619
H 3.4108 0.9660 0.9236
H 2.9756 -0.0932 2.2423
H 1.8084 -1.5970 0.8670
H 3.2053 -1.1433 -0.0689
H 1.5374 0.6671 -1.1314
H 1.5660 -0.9909 -1.6795
H -0.2804 -1.5365 -0.0663
H -0.8493 0.5040 -2.2518
H -0.4985 -1.1914 -2.5257
H -2.5350 -1.8501 -1.2811
H -2.9134 -0.7942 -2.6389
H -4.1856 -0.1434 -0.5922
H -3.0974 1.1453 -1.1051
H -0.6984 1.4629 0.0200
H -0.5485 1.1753 2.4970
H 0.1854 -0.3963 2.2660
H 1.6653 1.8164 2.5845
H 1.3327 2.0551 0.8923

Rotational constants (GHz): 1.714, 0.698, 0.536

### CC(C)(C)[C@@H](O)C#Cc1cnno1, C9H12N2O2

25
CC(C)(C)[C@@H](O)C#Cc1cnno1 C9H12N2O2
C -2.2554 1.1000 1.8061
C -1.3336 0.2991 0.8895
C -2.0912 -0.0999 -0.3736
C -0.8280 -0.9443 1.6138
C -0.1557 1.2052 0.4905
O 0.5151 1.6160 1.6735
C 0.7809 0.5452 -0.4295
C 1.5786 0.0331 -1.1783
C 2.5053 -0.5879 -2.0420
C 3.2513 -1.7184 -1.9343
N 3.9784 -1.8274 -3.0925
N 3.7254 -0.8682 -3.8627
O 2.7696 -0.0243 -3.2299
H -1.7416 1.3978 2.7172
H -3.1206 0.4944 2.0762
H -2.6170 1.9998 1.3053
H -2.4408 0.7785 -0.9188
H -1.4683 -0.6926 -1.0431
H -2.9628 -0.6963 -0.1048
H -0.2694 -0.6735 2.5077
H -1.6739 -1.5653 1.9091
H -0.1808 -1.5386 0.9681
H -0.5701 2.0770 -0.0289
H 1.2878 2.1253 1.4204
H 3.3169 -2.4348 -1.1388

Rotational constants (GHz): 2.067, 0.317, 0.311

### CSc1cccc(C[N+](=O)[O-])c1, C8H9NO2S

21
CSc1cccc(C[N+](=O)[O-])c1 C8H9NO2S
C 1.0553 1.8969 -2.5309
S -0.4617 0.9877 -2.8380
C -0.7622 0.2108 -1.2923
C -1.8817 -0.6288 -1.2202
C -2.1910 -1.2830 -0.0404
C -1.3913 -1.1173 1.0884
C -0.2838 -0.2831 1.0233
C 0.5981 -0.1092 2.2245
N 1.8354 -0.9474 2.0666
O 1.8477 -2.0404 2.6072
O 2.7333 -0.4825 1.3811
C 0.0317 0.3827 -0.1628
H 0.9113 2.6637 -1.7733
H 1.8644 1.2286 -2.2455
H 1.3047 2.3750 -3.4748
H -2.5032 -0.7630 -2.0955
H -3.0559 -1.9295 0.0007
H -1.6266 -1.6350 2.0080
H 0.9520 0.9121 2.3275
H 0.1173 -0.4543 3.1329
H 0.9064 1.0159 -0.1865

Rotational constants (GHz): 1.307, 0.518, 0.396

### N[C@@](O)(CCCO)C1CCC1, C8H17NO2

28
N[C@@](O)(CCCO)C1CCC1 C8H17NO2
N 1.1171 -1.3936 0.5907
C -0.1455 -0.7211 0.3796
O -1.1595 -1.7388 0.4182
C -0.4177 0.2626 1.5222
C 0.3891 1.5610 1.5830
C 1.8732 1.4239 1.8971
O 2.6494 0.9588 0.8143
C -0.1099 -0.0443 -0.9846
C -1.4625 0.5402 -1.4669
C -1.5897 -0.6136 -2.4887
C -0.1268 -1.0163 -2.1950
H 1.2715 -2.0542 -0.1618
H 1.0611 -1.9349 1.4453
H -2.0205 -1.3128 0.3978
H -1.4760 0.5297 1.4647
H -0.2971 -0.2910 2.4581
H -0.0562 2.1725 2.3724
H 0.2779 2.1251 0.6550
H 2.2711 2.4039 2.1580
H 2.0000 0.7774 2.7751
H 2.3502 0.0499 0.6456
H 0.7173 0.6617 -0.9858
H -2.2569 0.6247 -0.7240
H -1.3434 1.5142 -1.9368
H -1.8168 -0.3249 -3.5121
H -2.2960 -1.3783 -2.1745
H 0.5660 -0.7117 -2.9762
H 0.0307 -2.0698 -1.9708

Rotational constants (GHz): 1.751, 0.721, 0.705